# Vibrations, computed (isolated molecules, harmonic)

## CC(=O)CCC(=O)/N=C\C1CC1, C9H13NO2

Frequencies (harmonic, cm-1): 27, 39, 51, 74, 99, 123, 143, 170, 242, 282, 292, 348, 421, 464, 478, 530, 602, 643, 663, 772, 784, 788, 845, 875, 888, 913, 958, 962, 990, 1001, 1037, 1057, 1082, 1084, 1133, 1156, 1198, 1208, 1220, 1224, 1232, 1260, 1363, 1376, 1392, 1413, 1449, 1450, 1457, 1474, 1475, 1486, 1513, 1721, 1756, 1772, 3042, 3045, 3064, 3087, 3100, 3111, 3115, 3148, 3152, 3164, 3198, 3238, 3251
Zero-point energy: 130.3 kcal/mol
Entropy at 298.15 K (vibrations below 60 cm^-1 counted as 60): 476.9 J/(mol K)
Rotational constants (GHz): 1.478, 0.590, 0.492

## CC(=O)CCC(=O)/N=C/[C@@H]1CO1, C8H11NO3

Frequencies (harmonic, cm-1): 29, 39, 45, 98, 105, 110, 119, 144, 230, 274, 315, 355, 397, 429, 460, 522, 610, 624, 667, 780, 812, 859, 871, 911, 938, 948, 1000, 1005, 1037, 1080, 1098, 1160, 1163, 1169, 1198, 1211, 1228, 1257, 1261, 1340, 1379, 1394, 1410, 1441, 1447, 1468, 1474, 1487, 1527, 1723, 1767, 1771, 3045, 3051, 3065, 3086, 3095, 3114, 3117, 3125, 3166, 3174, 3214
Zero-point energy: 115.0 kcal/mol
Entropy at 298.15 K (vibrations below 60 cm^-1 counted as 60): 478.2 J/(mol K)
Rotational constants (GHz): 1.736, 0.463, 0.407